Calculated reaction enthalpies from bond strengths (gas phase, 298.15 K, bond dissociation enthalpies in kcal/mol, ±0.5 kcal/mol):

CC#CCS(=O)(=O)O + CCl (chloromethane) -> C (methane) + CC#CC(Cl)S(=O)(=O)O; broken H-C in CC#CCS(=O)(=O)O 90.6, C-Cl in CCl (chloromethane) 83.6; formed H-C in C (methane) 104.7, C-Cl in CC#CC(Cl)S(=O)(=O)O 67.1; ΔH 174.2 - 171.8 = 2.4 kcal/mol

C=COCC(=C)SC + Cl (hydrogen chloride) -> C=COCC(=C)Cl + CS (methanethiol); broken C-S in C=COCC(=C)SC 83.2, Cl-H in Cl (hydrogen chloride) 103.0; formed C-Cl in C=COCC(=C)Cl 94.9, S-H in CS (methanethiol) 86.1; ΔH 186.2 - 181.0 = 5.2 kcal/mol